**Geometry and vibrations (calculated, isolated molecules, Å, at the energy minimum)**

**CC(=O)[C@H]1CO[C@H](C2CC2)C1, C9H14O2**

Frequencies (harmonic, cm-1): 23, 45, 85, 115, 129, 162, 218, 279, 293, 338, 441, 458, 564, 581, 635, 666, 781, 798, 834, 865, 916, 935, 941, 960, 973, 990, 1028, 1041, 1053, 1076, 1101, 1116, 1126, 1136, 1191, 1202, 1204, 1223, 1229, 1265, 1292, 1303, 1339, 1354, 1367, 1391, 1404, 1464, 1472, 1475, 1485, 1486, 1518, 1524, 1775, 2969, 2980, 3041, 3065, 3077, 3110, 3117, 3137, 3146, 3151, 3163, 3165, 3232, 3245
Zero-point energy: 570 kJ/mol
Entropy at 298.15 K (vibrations below 60 cm^-1 counted as 60): 438.2 J/(mol K)
Rotational constants (GHz): 2.668, 0.588, 0.529

25
CC(=O)[C@H]1CO[C@H](C2CC2)C1
H 0.089 2.145 0.304
C -0.381 -1.805 2.962
C 0.901 1.441 0.078
H 0.925 -1.444 -0.939
H 1.494 0.619 -1.849
H -0.850 3.231 -3.110
C -0.001 2.683 -2.714
H 0.182 -2.314 3.729
C -0.974 -2.631 1.855
H -0.777 -1.021 -1.220
C -0.468 1.429 -2.020
C 0.591 0.676 -1.241
H 1.163 -2.222 1.431
H -1.930 -2.326 1.456
C 0.206 -1.740 1.584
H -1.003 -0.101 0.976
O 0.981 0.460 1.088
H 0.564 3.310 -2.024
C -0.008 -0.516 0.761
O -1.625 1.072 -2.055
H -0.937 -0.943 3.299
H 1.841 1.985 0.054
H 0.674 2.412 -3.527
C 0.149 -0.704 -0.747
H -0.807 -3.696 1.870

**CC(=O)[C@H]1CO[C@@H](C=O)C1, C7H10O3**

Frequencies (harmonic, cm-1): 52, 68, 122, 127, 144, 220, 250, 318, 355, 404, 508, 539, 587, 715, 735, 811, 865, 891, 940, 970, 980, 1004, 1028, 1064, 1109, 1118, 1142, 1196, 1205, 1233, 1248, 1297, 1325, 1348, 1373, 1389, 1400, 1410, 1473, 1486, 1493, 1527, 1770, 1785, 2982, 3014, 3042, 3042, 3079, 3090, 3104, 3112, 3143, 3166
Zero-point energy: 429 kJ/mol
Entropy at 298.15 K (vibrations below 60 cm^-1 counted as 60): 412.6 J/(mol K)
Rotational constants (GHz): 2.191, 1.098, 0.889

20
CC(=O)[C@H]1CO[C@@H](C=O)C1
C -0.655 -0.538 0.297
C -1.346 -1.041 -2.129
O 1.240 3.151 0.805
C -0.433 0.624 1.262
H -0.916 -2.037 -2.017
C 1.094 0.812 1.239
O -0.299 0.999 -1.483
H -2.413 -1.127 -1.920
H 2.126 1.829 -0.447
O 1.650 -0.349 0.627
C 1.524 2.034 0.452
C -0.732 -0.081 -1.145
H 0.566 -1.935 1.412
H 0.908 -1.981 -0.330
H -0.946 1.533 0.961
H 1.489 0.922 2.252
H -0.766 0.344 2.259
H -1.528 -1.143 0.544
C 0.641 -1.332 0.502
H -1.201 -0.681 -3.142

**CC(=O)[C@H]1CO[C@H](CN)C1, C7H13NO2**

Frequencies (harmonic, cm-1): 14, 36, 121, 156, 168, 180, 254, 281, 296, 332, 375, 540, 587, 593, 621, 711, 815, 860, 876, 915, 944, 966, 981, 1000, 1018, 1041, 1098, 1110, 1129, 1146, 1182, 1198, 1233, 1279, 1304, 1314, 1322, 1347, 1369, 1391, 1408, 1410, 1432, 1472, 1483, 1489, 1506, 1523, 1648, 1770, 3001, 3011, 3024, 3038, 3076, 3078, 3081, 3107, 3112, 3138, 3164, 3511, 3598
Zero-point energy: 527 kJ/mol
Entropy at 298.15 K (vibrations below 60 cm^-1 counted as 60): 422.6 J/(mol K)
Rotational constants (GHz): 2.723, 0.757, 0.728

23
CC(=O)[C@H]1CO[C@H](CN)C1
H -2.540 -0.471 -0.137
H -1.025 1.121 1.725
C -0.328 0.308 1.493
N -0.019 -2.619 -0.787
H -2.072 -2.842 -0.196
H -0.157 -0.137 -1.747
H 0.313 0.121 2.352
H -1.783 -2.125 -1.784
O 0.033 2.979 0.059
H 1.297 -0.016 0.125
C -1.409 -2.176 -0.760
H 0.299 -2.747 0.165
H -1.204 1.146 -1.099
H 2.855 1.931 -0.546
H 2.711 1.904 1.200
C -0.618 0.265 -0.848
C 0.429 0.639 0.204
O -1.022 -0.887 1.197
C -1.494 -0.793 -0.152
C 0.853 2.093 0.164
H 0.056 -3.515 -1.248
C 2.324 2.376 0.296
H 2.503 3.446 0.326